Proton affinities, computed (gas phase, 298.15 K, machine-learned potential, ±0.02 eV)

CC(=O)C1NCCC1N

ion formed,atom,proton affinity (eV)
CC(=O)C1[NH2+]CCC1N,N,10.057
CC(=O)C1NCCC1[NH3+],N,9.872

N#CC1CCC1CCO

ion formed,atom,proton affinity (eV)
N#CC1CCC1CC[OH2+],O,8.650
[NH+]#CC1CCC1CCO,N,8.599

BrCSCC1CC1

ion formed,atom,proton affinity (eV)
BrC[SH+]CC1CC1,S,8.493

C1CC2CC2CCN1

ion formed,atom,proton affinity (eV)
C1CC2CC2CC[NH2+]1,N,9.949

C#Cc1nc(C)nn1C

ion formed,atom,proton affinity (eV)
C#Cc1[nH+]c(C)nn1C,N,9.689
C#Cc1nc(C)[nH+]n1C,N,9.217

N#Cc1ccnc(F)n1

ion formed,atom,proton affinity (eV)
N#Cc1cc[nH+]c(F)n1,N,8.331
N#Cc1ccnc(F)[nH+]1,N,8.254
[NH+]#Cc1ccnc(F)n1,N,7.740

c1nsc2c1CNCC2

ion formed,atom,proton affinity (eV)
c1nsc2c1C[NH2+]CC2,N,9.502
c1[nH+]sc2c1CNCC2,N,9.480

COCN=CCO

ion formed,atom,proton affinity (eV)
COC[NH+]=CCO,N,9.708
C[OH+]CN=CCO,O,8.331